# Enthalpies of homolysis (computed, gas phase, 298.15 K, some bonds left out, ±0.02 eV)

## CSC1COC(OC(C)=O)C1

bond: radicals formed, enthalpy of homolysis (eV)
C-S: C[S] + CC(=O)OC1C[CH]CO1, 3.064
C-S: methyl radical ([CH3]) + CC(=O)OC1CC([S])CO1, 3.212
C-O: CSC1C[CH]OC1 + CC([O])=O, 3.906
C-H: CS[C]1COC(OC(C)=O)C1 + hydrogen atom ([H]), 3.986
C-C: CSC1COC(O[C]=O)C1 + methyl radical ([CH3]), 4.026
C-H: [CH2]SC1COC(OC(C)=O)C1 + hydrogen atom ([H]), 4.078
C-H: CSC1[CH]OC(OC(C)=O)C1 + hydrogen atom ([H]), 4.104
C-O: CSC1COC([O])C1 + acetyl radical (C[C]=O), 4.232
C-H: CSC1[CH]C(OC(C)=O)OC1 + hydrogen atom ([H]), 4.247
C-H: CSC1CO[C](OC(C)=O)C1 + hydrogen atom ([H]), 4.268
C-H: [CH2]C(=O)OC1CC(SC)CO1 + hydrogen atom ([H]), 4.275

## CSC1COC(OO)C1

O-O: CSC1COC([O])C1 + hydroxyl radical ([OH]), 1.969
C-S: C[S] + OOC1C[CH]CO1, 3.071
C-S: methyl radical ([CH3]) + OOC1CC([S])CO1, 3.222
C-O: CSC1C[CH]OC1 + [O]O, 3.244
O-H: CSC1COC(O[O])C1 + hydrogen atom ([H]), 3.837
C-H: CS[C]1COC(OO)C1 + hydrogen atom ([H]), 4.000
C-H: [CH2]SC1COC(OO)C1 + hydrogen atom ([H]), 4.070
C-H: CSC1[CH]OC(OO)C1 + hydrogen atom ([H]), 4.104
C-H: CSC1[CH]C(OO)OC1 + hydrogen atom ([H]), 4.261

## CSC1COC(S(C)(=O)=O)C1

C-S: CSC1C[CH]OC1 + C[S](=O)=O, 2.971
C-S: CSC1COC([S](=O)=O)C1 + methyl radical ([CH3]), 3.074
C-S: C[S] + CS(=O)(=O)C1C[CH]CO1, 3.090
C-S: methyl radical ([CH3]) + CS(=O)(=O)C1CC([S])CO1, 3.234
C-H: CS[C]1COC(S(C)(=O)=O)C1 + hydrogen atom ([H]), 4.013
C-H: [CH2]SC1COC(S(C)(=O)=O)C1 + hydrogen atom ([H]), 4.055
C-H: CSC1CO[C](S(C)(=O)=O)C1 + hydrogen atom ([H]), 4.122
C-H: CSC1[CH]OC(S(C)(=O)=O)C1 + hydrogen atom ([H]), 4.141
C-H: CSC1[CH]C(S(C)(=O)=O)OC1 + hydrogen atom ([H]), 4.210
C-H: [CH2]S(=O)(=O)C1CC(SC)CO1 + hydrogen atom ([H]), 4.539

## CSC1COC(SC)C1

C-S: CSC1C[CH]OC1 + C[S], 3.057
C-S: C[S] + CSC1C[CH]CO1, 3.062
C-S: methyl radical ([CH3]) + CSC1CC([S])CO1, 3.211
C-S: CSC1COC([S])C1 + methyl radical ([CH3]), 3.260
C-H: CS[C]1COC(SC)C1 + hydrogen atom ([H]), 3.977
C-H: CS[C]1CC(SC)CO1 + hydrogen atom ([H]), 3.987
C-H: [CH2]SC1COC(SC)C1 + hydrogen atom ([H]), 4.062
C-H: CSC1[CH]OC(SC)C1 + hydrogen atom ([H]), 4.080
C-H: [CH2]SC1CC(SC)CO1 + hydrogen atom ([H]), 4.103
C-H: CSC1[CH]C(SC)OC1 + hydrogen atom ([H]), 4.174